Calculated bonds broken and formed (gas phase, 298.15 K, bond dissociation enthalpies in kcal/mol, ±0.5 kcal/mol)

CC1NC(=O)C1Cl + Br (hydrogen bromide) → CC1NC(=O)C1Br + Cl (hydrogen chloride); broken C-Cl in CC1NC(=O)C1Cl 82.5, Br-H in Br (hydrogen bromide) 87.2; formed C-Br in CC1NC(=O)C1Br 68.9, Cl-H in Cl (hydrogen chloride) 103.0; ΔH 169.7 - 171.9 = -2.2 kcal/mol

O=CCCC(=O)CO + N (ammonia) → NCCC=O + O=CCO; broken C-C in O=CCCC(=O)CO 88.1, N-H in N (ammonia) 107.2; formed C-N in NCCC=O 86.6, C-H in O=CCO 91.5; ΔH 195.3 - 178.1 = 17.2 kcal/mol

C=CCC(C)CCO + O (water) → C=CCC(O)CCO + C (methane); broken C-C in C=CCC(C)CCO 88.3, O-H in O (water) 118.6; formed C-O in C=CCC(O)CCO 96.9, C-H in C (methane) 104.7; ΔH 206.9 - 201.6 = 5.3 kcal/mol

c1csc(C2CCO2)c1 + Cl (hydrogen chloride) → Clc1cccs1 (2-chlorothiophene) + C1COC1; broken C-C in c1csc(C2CCO2)c1 105.8, Cl-H in Cl (hydrogen chloride) 103.0; formed C-Cl in Clc1cccs1 (2-chlorothiophene) 97.8, C-H in C1COC1 95.0; ΔH 208.8 - 192.8 = 16.0 kcal/mol

C#Cc1ccc(N)nn1 + F (hydrogen fluoride) → NF + C#Cc1cccnn1; broken N-C in C#Cc1ccc(N)nn1 107.1, F-H in F (hydrogen fluoride) 136.3; formed N-F in NF 69.7, C-H in C#Cc1cccnn1 109.3; ΔH 243.4 - 179.0 = 64.4 kcal/mol

CCCC[N+](C)(C)[O-] + Br (hydrogen bromide) → C[N+](C)([O-])CCBr + CC (ethane); broken C-C in CCCC[N+](C)(C)[O-] 88.3, Br-H in Br (hydrogen bromide) 87.2; formed C-Br in C[N+](C)([O-])CCBr 69.9, C-H in CC (ethane) 101.0; ΔH 175.5 - 170.9 = 4.6 kcal/mol

CCC(C)(N)O + O (water) → CCC(N)(O)CO + [H][H] (hydrogen); broken C-H in CCC(C)(N)O 102.6, O-H in O (water) 118.6; formed C-O in CCC(N)(O)CO 97.8, H-H in [H][H] (hydrogen) 104.1; ΔH 221.2 - 201.9 = 19.3 kcal/mol

CC(C)(F)CN + N (ammonia) → CN (methylamine) + CC(F)CN; broken C-C in CC(C)(F)CN 91.6, N-H in N (ammonia) 107.2; formed C-N in CN (methylamine) 84.2, C-H in CC(F)CN 98.9; ΔH 198.8 - 183.1 = 15.7 kcal/mol